**Calculated conformers (gas phase, atoms numbered as in the SMILES, hydrogens last, machine-learned potential, ±0.1 kcal/mol)**

C#CN1CCC(c2ccccc2)CC1:

conformer,shape,relative energy (kcal/mol)
1,C5-C6-C7-C8 -118°,0.00
2,C5-C6-C7-C8 -62°,5.95
3,C5-C6-C7-C8 -117°,7.00
4,C5-C6-C7-C8 -115°,7.11

C1CC1C1CCN(C2CC2)CC1:

conformer,shape,relative energy (kcal/mol)
1,C2-C3-C4-C5 83°; C6-N7-C8-C9 153°; C3 on C4 equatorial; C8 on N7 equatorial,0.00
2,C2-C3-C4-C5 -47°; C6-N7-C8-C9 153°; C3 on C4 equatorial; C8 on N7 equatorial,1.60
3,C2-C3-C4-C5 -153°; C6-N7-C8-C9 -151°; C3 on C4 axial; C8 on N7 axial,4.21
4,C2-C3-C4-C5 82°; C6-N7-C8-C9 22°; C3 on C4 equatorial; C8 on N7 equatorial,4.45
5,C2-C3-C4-C5 46°; C6-N7-C8-C9 155°; C3 on C4 equatorial; C8 on N7 equatorial,6.02

C=CC1CCN(C(C)=O)CC1:

conformer,shape,relative energy (kcal/mol)
1,C1-C2-C3-C4 -119°; C5-N6-C7-C8 -175°,0.00
2,C1-C2-C3-C4 123°; C5-N6-C7-C8 11°,0.35
3,C1-C2-C3-C4 125°; C5-N6-C7-C8 -175°,0.37
4,C1-C2-C3-C4 134°; C5-N6-C7-C8 -13°,1.75
5,C1-C2-C3-C4 -120°; C5-N6-C7-C8 -1°,1.88

C=CC1CCN(C(F)(F)F)CC1:

conformer,shape,relative energy (kcal/mol)
1,C1-C2-C3-C4 119°; C5-N6-C7-F8 -64°; C2 on C3 equatorial; C7 on N6 equatorial,0.00
2,C1-C2-C3-C4 -2°; C5-N6-C7-F8 56°; C2 on C3 equatorial; C7 on N6 equatorial,0.38
3,C1-C2-C3-C4 119°; C5-N6-C7-F8 -52°; C2 on C3 equatorial; C7 on N6 axial,1.82
4,C1-C2-C3-C4 -2°; C5-N6-C7-F8 68°; C2 on C3 equatorial; C7 on N6 axial,2.22
5,C1-C2-C3-C4 -119°; C5-N6-C7-F8 -63°,5.80

C=CC1CCN(C)CC1:

conformer,shape,relative energy (kcal/mol)
1,C1-C2-C3-C4 119°; C2 on C3 equatorial; C7 on N6 equatorial,0.00
2,C1-C2-C3-C4 -2°; C2 on C3 equatorial; C7 on N6 equatorial,0.39
3,C1-C2-C3-C4 -133°; C2 on C3 axial; C7 on N6 equatorial,2.09
4,C1-C2-C3-C4 -118°,6.45
5,C1-C2-C3-C4 2°,6.92

C=CC1CCN(F)CC1:

conformer,shape,relative energy (kcal/mol)
1,C1-C2-C3-C4 -119°; C2 on C3 equatorial; F7 on N6 equatorial,0.00
2,C1-C2-C3-C4 2°; C2 on C3 equatorial; F7 on N6 equatorial,0.44
3,C1-C2-C3-C4 -119°; C2 on C3 equatorial; F7 on N6 axial,1.18
4,C1-C2-C3-C4 4°; C2 on C3 equatorial; F7 on N6 axial,1.59
5,C1-C2-C3-C4 10°; C2 on C3 axial; F7 on N6 axial,2.55